Bonds broken and formed, computed (isolated molecules, 298.15 K, bond dissociation enthalpies in kJ/mol, ±2 kJ/mol)

O=C1OC(Br)CC1C(F)(F)F + ClCl (chlorine) -> O=C1OC(Br)CC1(Cl)C(F)(F)F + Cl (hydrogen chloride): ΔH -87 kJ/mol
  broken: C-H in O=C1OC(Br)CC1C(F)(F)F 411, Cl-Cl in ClCl (chlorine) 242
  formed: C-Cl in O=C1OC(Br)CC1(Cl)C(F)(F)F 309, H-Cl in Cl (hydrogen chloride) 431